## Computed enthalpies of isomers of C10H21NOSi (isolated molecules, 298.15 K, ±0.01 eV)

isomer,enthalpy above the lowest of these (eV)
C=CO[C@@H](/C=C/[Si](C)(C)C)N(C)C,0.000
C=CO[C@@H](/C=C\[Si](C)(C)C)N(C)C,0.111